Computed bonds broken and formed (isolated molecules, 298.15 K, bond dissociation enthalpies in kJ/mol, ±2 kJ/mol)

CC(=O)NC(C)CCO + O -> CC(CCO)NO + CC=O
Broken: N-C in CC(=O)NC(C)CCO 414.5, O-H in O 496.4
Formed: N-O in CC(CCO)NO 265.2, C-H in CC=O 372.9
ΔH = 910.9 - 638.1 = 272.8 kJ/mol

CC(=O)NC(C)CF + ClCl -> FCCl + CC(=O)NC(C)Cl
Broken: C-C in CC(=O)NC(C)CF 360.7, Cl-Cl in ClCl 242.0
Formed: C-Cl in FCCl 355.1, C-Cl in CC(=O)NC(C)Cl 333.2
ΔH = 602.7 - 688.3 = -85.6 kJ/mol

CC(=O)NC(C)CN(C)C + Br -> CC(=O)Br + CC(N)CN(C)C
Broken: C-N in CC(=O)NC(C)CN(C)C 408.0, Br-H in Br 364.7
Formed: C-Br in CC(=O)Br 290.0, N-H in CC(N)CN(C)C 421.4
ΔH = 772.7 - 711.4 = 61.3 kJ/mol

CC(=O)NC(C)CS(C)(=O)=O + ClCl -> Cl + CC(=O)NC(C)C(Cl)S(C)(=O)=O
Broken: H-C in CC(=O)NC(C)CS(C)(=O)=O 420.9, Cl-Cl in ClCl 242.0
Formed: H-Cl in Cl 431.1, C-Cl in CC(=O)NC(C)C(Cl)S(C)(=O)=O 336.8
ΔH = 662.9 - 767.9 = -105.0 kJ/mol

CC(=O)NC(C)C[N+](=O)[O-] + Cl -> CC(=O)NC(C)CCl + O=[NH+][O-]
Broken: C-N in CC(=O)NC(C)C[N+](=O)[O-] 262.8, Cl-H in Cl 431.1
Formed: C-Cl in CC(=O)NC(C)CCl 360.6, N-H in O=[NH+][O-] 294.5
ΔH = 693.9 - 655.1 = 38.8 kJ/mol

CC(=O)NCC(C)C(N)=O + ClCl -> CC(CNC(=O)CCl)C(N)=O + Cl
Broken: C-H in CC(=O)NCC(C)C(N)=O 411.7, Cl-Cl in ClCl 242.0
Formed: C-Cl in CC(CNC(=O)CCl)C(N)=O 334.2, H-Cl in Cl 431.1
ΔH = 653.7 - 765.3 = -111.6 kJ/mol